Bonds broken and formed, calculated (gas phase, 298.15 K, bond dissociation enthalpies in kcal/mol, machine-learned potential, ±0.5 kcal/mol):

CS(=O)C(O)(C#N)CO + C (methane) → CC#N (acetonitrile) + CS(=O)C(O)CO
Broken: C-C in CS(=O)C(O)(C#N)CO 110.4, C-H in C (methane) 104.7
Formed: C-C in CC#N (acetonitrile) 122.3, C-H in CS(=O)C(O)CO 94.7
ΔH = 215.1 - 217.0 = -1.9 kcal/mol